Calculated positions (Å), relaxed molecules. Atoms in no particular order

Positions:
H1 -1.582 2.233 0.830
C2 -3.455 1.949 -0.332
C3 -1.539 0.511 -1.293
N4 3.802 -2.271 1.081
C5 1.533 -2.105 0.296
H6 0.585 -2.583 0.102
C7 -2.504 1.670 0.801
H8 0.853 1.123 -0.735
N9 -0.542 -0.405 -0.772
H10 4.921 -0.549 1.027
H11 2.505 -3.865 1.043
C12 0.611 0.072 -0.535
H13 3.117 0.872 0.088
C14 2.938 -0.177 0.286
C15 1.699 -0.749 0.019
H16 -1.109 1.497 -1.515
C17 3.950 -0.973 0.812
H18 -2.921 1.432 1.767
H19 -3.201 -0.234 -0.071
C20 2.606 -2.811 0.820
C21 -2.665 0.674 -0.308
H22 -4.514 1.896 -0.131
H23 -1.922 0.091 -2.224
H24 -3.167 2.700 -1.054

SMILES: C(=N\CC1CC1)/c1ccncc1


Positions:
H1 -2.930 -1.443 -2.145
C2 -2.359 -0.145 0.825
Si3 2.284 1.965 -2.103
C4 -3.226 -0.199 -0.314
C5 1.246 0.392 -0.027
H6 0.346 0.994 -0.129
H7 3.361 2.948 -1.864
H8 2.485 1.409 -3.457
H9 0.878 -0.796 3.205
H10 3.179 0.007 -0.695
C11 0.458 -0.401 2.292
C12 2.299 0.632 -0.822
H13 2.081 -1.279 1.070
C14 -2.655 -1.076 -1.174
H15 -4.144 0.337 -0.469
H16 -2.489 0.437 1.720
H17 -0.029 0.558 2.387
C18 -0.117 -1.364 1.304
C19 -1.329 -0.991 0.567
O20 -1.497 -1.569 -0.657
C21 1.199 -0.656 1.003
H22 -0.020 -2.417 1.532
H23 0.978 2.654 -2.051

SMILES: [SiH3]/C=C/[C@H]1C[C@H]1c1ccco1


Positions:
N1 -1.339 0.635 0.652
H2 -1.227 -1.881 -1.535
H3 0.144 2.060 2.299
H4 0.477 1.674 -2.868
C5 1.092 1.534 2.208
H6 1.672 1.975 1.400
H7 1.662 1.658 3.128
C8 0.285 0.632 -3.116
N9 -0.355 -0.027 -1.993
C10 -0.246 -0.325 0.450
H11 -1.176 -0.019 3.262
H12 -0.626 -1.703 3.168
H13 -0.652 -1.338 0.424
P14 0.893 -0.273 1.931
C15 0.498 0.052 -0.818
H16 -1.298 -1.410 -3.227
H17 1.239 0.157 -3.393
C18 -0.672 -1.401 -2.337
H19 0.217 -0.564 4.218
H20 1.395 -0.582 -0.913
C21 -0.300 -0.667 3.264
O22 -2.370 0.128 1.043
H23 0.834 1.086 -0.723
H24 0.231 -1.999 -2.542
H25 -0.376 0.600 -3.980

SMILES: CN(C)C[C@H](N=O)P(C)C


Positions:
H1 -3.289 -0.958 0.756
C2 2.356 -0.274 -0.189
H3 -0.637 -0.477 -1.736
C4 3.506 -1.160 0.187
C5 0.318 -1.966 -0.367
H6 3.417 1.554 -0.220
C7 1.074 -0.907 -0.372
C8 -0.373 -0.666 -0.694
H9 -0.970 -0.213 1.303
H10 -1.470 1.824 -0.918
C11 2.468 1.052 -0.351
H12 1.607 1.648 -0.618
C13 -1.540 1.533 0.132
H14 -0.937 2.213 0.732
H15 0.198 -3.025 -0.227
C16 -1.288 0.013 0.283
C17 -3.008 1.289 0.544
H18 -3.783 1.858 0.036
H19 -3.135 1.394 1.620
H20 3.662 -1.927 -0.572
H21 4.424 -0.586 0.296
C22 -2.816 -0.191 0.145
H23 3.300 -1.672 1.126
H24 -3.083 -0.352 -0.900

SMILES: C=C(C)C1=C[C@H]1C1CCC1


Positions:
C1 1.052 -0.033 -1.339
H2 1.681 1.252 0.746
O3 -1.141 -1.793 -1.583
O4 -1.737 2.115 -0.688
O5 -0.578 -2.864 0.302
H6 -1.457 -3.236 0.148
H7 -1.904 1.527 1.051
H8 -1.124 0.950 -2.242
H9 0.693 -0.176 -2.357
H10 2.080 0.329 -1.384
H11 -0.218 -0.022 3.501
C12 1.010 -1.360 -0.595
B13 -0.252 0.912 1.811
O14 0.396 0.268 2.823
C15 -0.347 -2.001 -0.701
C16 0.625 1.485 0.612
N17 0.224 0.970 -0.704
H18 1.276 -1.245 0.456
H19 1.730 -2.055 -1.031
O20 -1.597 1.041 1.835
H21 0.529 2.573 0.582
C22 -0.941 1.363 -1.244

SMILES: O=CN(CCC(=O)O)CB(O)O


Positions:
H1 0.191 1.725 -0.635
H2 -0.749 0.547 1.390
O3 -0.354 -1.814 1.071
H4 -1.946 0.805 0.103
C5 0.065 0.637 -0.622
H6 0.428 -1.632 0.516
N7 1.304 -0.087 -0.314
H8 -0.261 0.327 -1.614
H9 1.755 0.316 0.498
C10 -1.026 0.280 0.368
O11 -1.365 -1.092 0.320
H12 1.959 -0.014 -1.079

SMILES: NCCOO